Computed proton affinities (isolated molecules, 298.15 K, ±1.8 kJ/mol)

NCc1ccc[nH]1

ion formed	atom	proton affinity (kJ/mol)
[NH3+]Cc1ccc[nH]1	N	913

CNOC(C)=O

ion formed	atom	proton affinity (kJ/mol)
C[NH2+]OC(C)=O	N	883